Vibrations of C=C[C@@H]1C(=O)N[C@@H]1Cl, C5H6ClNO (computed, isolated molecules, harmonic)

Harmonic vibrations (cm^-1): 55, 68, 169, 217, 295, 387, 412, 467, 491, 624, 696, 726, 813, 914, 936, 951, 1015, 1018, 1060, 1156, 1182, 1202, 1285, 1299, 1316, 1333, 1383, 1469, 1694, 1874, 3092, 3135, 3149, 3182, 3245, 3628
Zero-point energy: 65.7 kcal/mol
Entropy at 298.15 K (vibrations below 60 cm^-1 counted as 60): 374.6 J/(mol K)
Rotational constants (GHz): 1.984, 1.620, 0.987